Conformers of COCSCNC(C)=O, computed (isolated molecules, atoms numbered as in the SMILES, hydrogens last, from a machine-learned potential, ±0.004 eV)

conformer: shape | relative energy (eV)
- 1: C1-O2-C3-S4 -72°; O2-C3-S4-C5 -65°; C3-S4-C5-N6 73°; S4-C5-N6-C7 100°; C5-N6-C7-C8 -172°; hydrogen bond N6-H···O2 2.29 Å | 0.000
- 2: C1-O2-C3-S4 72°; O2-C3-S4-C5 66°; C3-S4-C5-N6 -72°; S4-C5-N6-C7 -101°; C5-N6-C7-C8 174°; hydrogen bond N6-H···O2 2.29 Å | 0.003
- 3: C1-O2-C3-S4 -71°; O2-C3-S4-C5 -69°; C3-S4-C5-N6 -100°; S4-C5-N6-C7 81°; C5-N6-C7-C8 -177° | 0.057
- 4: C1-O2-C3-S4 -162°; O2-C3-S4-C5 68°; C3-S4-C5-N6 77°; S4-C5-N6-C7 -100°; C5-N6-C7-C8 177° | 0.080
- 5: C1-O2-C3-S4 180°; O2-C3-S4-C5 63°; C3-S4-C5-N6 -77°; S4-C5-N6-C7 -104°; C5-N6-C7-C8 172°; hydrogen bond N6-H···O2 2.22 Å | 0.081